Computed geometry (gas phase, Å, at the energy minimum)

36
C11H16F4N2O3
O 1.212 -1.662 -0.365
F 2.009 2.713 2.001
H 1.464 -1.902 4.118
H -4.447 1.699 -3.259
F 1.583 0.919 -1.832
O 0.548 1.579 0.896
H 1.331 -2.896 2.009
C 0.257 0.848 -1.437
H -3.032 -0.864 -0.182
N 2.280 -1.878 3.525
H -0.397 0.290 -3.373
C 0.936 -0.787 0.414
F 2.747 1.221 0.637
C 1.780 2.117 0.838
H -0.151 1.858 -1.526
C -3.850 0.818 -3.071
H -1.511 -1.725 -0.377
H -4.145 -0.098 -3.567
C 0.163 0.483 0.043
H 2.759 0.064 3.277
C -2.790 0.853 -2.265
F 1.886 3.042 -0.115
H 0.074 -1.060 -2.338
H 4.007 -0.924 3.682
C -1.929 -0.342 -1.970
H -2.308 -1.170 -2.572
C -1.313 0.274 0.404
C -0.464 -0.115 -2.363
C 1.944 -2.011 2.163
H 2.837 -2.059 1.545
H -1.798 1.246 0.313
H -2.530 1.795 -1.793
O 1.176 -0.841 1.722
N 3.033 -0.720 3.859
C -1.994 -0.751 -0.493
H -1.364 -0.011 1.454
SMILES: C=C[C@@H]1CC[C@@](OC(F)(F)F)(C(=O)OCNN)[C@@H](F)C1

36
C11H16F4N2O3
F -0.224 1.830 2.097
C 2.151 -0.825 -0.172
O -2.382 0.824 0.611
F 1.159 -0.476 1.947
C -3.689 0.672 1.276
H -1.251 0.196 -1.800
H 0.558 -0.773 -3.232
H -0.882 -1.467 -1.340
H -3.086 0.172 3.124
C 3.149 -1.196 -2.423
N -3.302 2.205 3.005
C -0.222 0.004 0.060
H 3.608 -0.214 -2.490
F 1.735 2.151 1.277
C 1.893 -1.277 -1.613
C 3.712 -2.227 -3.051
H 2.548 0.192 -0.168
H 1.558 -2.320 -1.599
C 0.435 2.164 0.985
H -2.297 2.310 3.077
H -3.713 2.416 3.902
H 1.136 0.611 -2.318
O 0.144 1.387 -0.075
C 0.881 -0.867 0.647
C 0.786 -0.419 -2.226
F 0.113 3.410 0.673
O -1.776 -1.166 1.471
C -0.481 -0.451 -1.381
H 2.889 -1.470 0.303
N -3.658 0.871 2.668
H 3.277 -3.217 -3.004
C -1.535 -0.174 0.827
H -4.047 -0.329 1.058
H -4.290 1.442 0.808
H 4.618 -2.109 -3.627
H 0.483 -1.881 0.701
SMILES: C=C[C@@H]1CC[C@@](OC(F)(F)F)(C(=O)OCNN)[C@H](F)C1

36
C11H16F4N2O3
H -2.166 0.036 -0.314
H -0.907 2.116 -0.140
C -0.619 1.379 -0.888
C -1.419 -0.601 -2.237
C 1.831 2.504 0.417
H -0.499 -1.928 -0.810
H 2.807 0.452 4.778
F -0.246 2.074 -2.034
C -0.214 -1.394 -1.722
H -2.580 1.122 -1.637
H 0.588 0.236 3.730
H -4.073 -0.774 -1.304
O 1.414 -0.738 1.357
H 0.075 -2.152 -2.451
F 3.089 2.890 0.524
H 0.315 -1.848 2.724
H 2.649 1.050 3.259
O -0.679 0.058 1.556
C -2.551 -1.529 -2.567
H -4.516 -2.233 -2.338
H -1.108 -0.113 -3.168
O 1.799 1.414 -0.360
C 1.275 -1.342 2.694
C 0.357 -0.050 0.945
H 1.255 0.047 -2.369
H 2.110 -2.030 2.737
N 1.357 -0.421 3.755
F 1.125 3.525 -0.063
N 2.633 0.203 3.816
C -1.794 0.483 -1.235
F 1.362 2.273 1.660
H -2.317 -2.294 -3.301
H 1.836 -1.024 -1.092
C -3.774 -1.507 -2.039
C 0.971 -0.475 -1.455
C 0.612 0.591 -0.429
SMILES: C=C[C@@H]1CC[C@](OC(F)(F)F)(C(=O)OCNN)[C@@H](F)C1